Proton affinities (computed, gas phase, 298.15 K, ±0.02 eV)

CN(C)c1cncc(O)c1:

| ion formed | atom | proton affinity (eV) |
| --- | --- | --- |
| CN(C)c1c[nH+]cc(O)c1 | N | 10.083 |
| C[NH+](C)c1cncc(O)c1 | N | 9.533 |
| CN(C)c1cncc([OH2+])c1 | O | 7.785 |

CN(C)c1cncc(S(C)(=O)=O)c1:

| ion formed | atom | proton affinity (eV) |
| --- | --- | --- |
| CN(C)c1c[nH+]cc(S(C)(=O)=O)c1 | N | 9.757 |
| C[NH+](C)c1cncc(S(C)(=O)=O)c1 | N | 9.227 |
| CN(C)c1cncc(S(C)(=O)=[OH+])c1 | O | 8.668 |